Bond lengths and angles (computed, gas phase, atoms numbered as in the SMILES, hydrogens last)

**C/N=C(/N)CC(C)(C)C**

bond: length (Å)
C1-N2: 1.444
N2=C3: 1.275
C3-N4: 1.390
C3-C5: 1.511
C5-C6: 1.545
C6-C7: 1.526
C6-C8: 1.528
C6-C9: 1.527

angle: value (degrees)
C1-N2-C3: 121.8
N2-C3-N4: 117.3
N2-C3-C5: 128.5
N4-C3-C5: 114.1
C3-C5-C6: 116.0
C5-C6-C7: 110.7
C5-C6-C8: 107.3
C5-C6-C9: 111.2
C7-C6-C8: 109.3
C7-C6-C9: 109.3
C8-C6-C9: 108.9

**C/N=C(\N)CC(C)(C)C**

bond: length (Å)
C1-N2: 1.451
N2=C3: 1.278
C3-N4: 1.385
C3-C5: 1.504
C5-C6: 1.542
C6-C7: 1.527
C6-C8: 1.526
C6-C9: 1.527

angle: value (degrees)
C1-N2-C3: 116.5
N2-C3-N4: 124.7
N2-C3-C5: 119.7
N4-C3-C5: 115.5
C3-C5-C6: 115.7
C5-C6-C7: 111.3
C5-C6-C8: 110.5
C5-C6-C9: 107.4
C7-C6-C8: 109.5
C7-C6-C9: 108.9
C8-C6-C9: 109.2

**CC(C)(C)c1cccc(C#N)c1S**

bond: length (Å)
C1-C2: 1.532
C2-C3: 1.535
C2-C4: 1.535
C2-C5: 1.537
C5:C6: 1.397
C6:C7: 1.390
C7:C8: 1.379
C8:C9: 1.395
C9-C10: 1.432
C10#N11: 1.159
C9:C12: 1.410
C12-S13: 1.767
C12:C5: 1.417

angle: value (degrees)
C1-C2-C3: 106.3
C1-C2-C4: 106.3
C1-C2-C5: 111.7
C3-C2-C4: 111.0
C3-C2-C5: 110.7
C4-C2-C5: 110.6
C2-C5-C6: 119.3
C2-C5-C12: 123.7
C6-C5-C12: 117.0
C5-C6-C7: 123.5
C6-C7-C8: 119.3
C7-C8-C9: 119.0
C8-C9-C10: 117.3
C8-C9-C12: 122.0

**CC(C)(C)c1nc(C(F)(F)F)co1**

bond: length (Å)
C1-C2: 1.525
C2-C3: 1.532
C2-C4: 1.532
C2-C5: 1.496
C5:N6: 1.292
N6:C7: 1.385
C7-C8: 1.485
C8-F9: 1.339
C8-F10: 1.334
C8-F11: 1.334
C7:C12: 1.347
C12:O13: 1.360
O13:C5: 1.364

angle: value (degrees)
C1-C2-C3: 110.1
C1-C2-C4: 110.2
C1-C2-C5: 108.9
C3-C2-C4: 109.8
C3-C2-C5: 109.0
C4-C2-C5: 108.9
C2-C5-N6: 129.0
C2-C5-O13: 117.3
N6-C5-O13: 113.7
C5-N6-C7: 104.2
N6-C7-C8: 121.9
N6-C7-C12: 109.9
C8-C7-C12: 128.2
C7-C8-F9: 110.2